## Calculated geometry (isolated molecules, Å, at the energy minimum)

### C/C=C\[C@H](O)CO, C5H10O2

17
C/C=C\[C@H](O)CO
H -0.054 -3.091 0.306
H 1.922 0.462 -0.223
C 1.043 -1.419 -0.441
C -0.236 0.738 -0.084
H -0.062 -2.949 -1.439
H -0.249 1.461 -1.904
H -1.427 2.791 0.626
H 0.646 1.971 1.421
H -0.343 0.642 2.054
H -1.146 0.149 -0.207
O -1.412 2.233 1.409
C 0.992 -0.096 -0.255
C -0.106 -2.374 -0.514
O -0.243 1.826 -1.017
C -0.279 1.403 1.278
H 2.026 -1.865 -0.546
H -1.072 -1.880 -0.464

Rotational constants (GHz): 4.794, 1.377, 1.259

### C/C=C\[C@H](O)Cc1ccccc1, C11H14O

26
C/C=C\[C@H](O)Cc1ccccc1
C 0.264 0.501 -2.112
H -0.975 -1.618 -0.923
C -0.907 1.107 -1.400
H -1.719 1.713 -3.062
H 2.741 -0.666 2.177
C -0.049 0.823 0.936
C -0.611 -0.828 2.619
C 0.737 -1.125 2.793
C -0.489 1.809 -0.107
H 1.535 -1.044 -2.643
H 0.856 1.215 -2.676
C -0.002 -1.893 -1.322
C 1.691 -0.445 2.044
H 0.309 2.516 -0.336
C 1.299 0.520 1.122
H 0.625 -2.180 -0.476
H -1.640 0.336 -1.145
O -1.524 2.106 -2.209
H -0.119 -2.774 -1.954
H 2.044 1.042 0.537
C 0.644 -0.779 -2.084
C -0.997 0.139 1.698
H -1.349 2.381 0.245
H 1.041 -1.876 3.508
H -1.360 -1.347 3.202
H -2.048 0.368 1.568

Rotational constants (GHz): 1.483, 0.671, 0.573

### C/C=C/[C@H](O)OC(F)(F)F, C5H7F3O2

17
C/C=C/[C@H](O)OC(F)(F)F
H -0.907 -2.791 2.295
C -0.087 0.626 -0.519
C 1.477 1.198 -2.184
H 0.218 -1.591 2.941
C -0.765 -1.729 2.495
O -1.287 0.350 -1.143
F 2.058 2.211 -1.530
C 0.056 -0.171 0.732
C -0.909 -0.934 1.239
H 0.023 1.695 -0.319
F 2.361 0.681 -3.013
F 0.488 1.753 -2.916
H -1.853 -0.990 0.713
H -1.520 -1.438 3.225
H -1.405 0.970 -1.866
O 1.032 0.242 -1.368
H 1.019 -0.085 1.219

Rotational constants (GHz): 3.056, 0.626, 0.581